Effects of one substituent (computed, isolated molecules, 298.15 K, ±0.6 kcal/mol):

Bond dissociation enthalpy:

substituent: molecule | product | bond dissociation enthalpy (kcal/mol)
H: CC(=O)CC(=O)c1ccccc1 | [CH2]C(C)=O + O=[C]c1ccccc1 | 77.9
amino: CC(=O)CC(=O)c1cccc(N)c1 | [CH2]C(C)=O + Nc1cccc([C]=O)c1 | 78.0
ethynyl: C#Cc1cccc(C(=O)CC(C)=O)c1 | C#Cc1cccc([C]=O)c1 + [CH2]C(C)=O | 78.2
methoxycarbonyl: COC(=O)c1cccc(C(=O)CC(C)=O)c1 | COC(=O)c1cccc([C]=O)c1 + [CH2]C(C)=O | 78.2
mercapto: CC(=O)CC(=O)c1cccc(S)c1 | [CH2]C(C)=O + O=[C]c1cccc(S)c1 | 78.3
isopropyl: CC(=O)CC(=O)c1cccc(C(C)C)c1 | [CH2]C(C)=O + CC(C)c1cccc([C]=O)c1 | 78.3
acetamido: CC(=O)CC(=O)c1cccc(NC(C)=O)c1 | [CH2]C(C)=O + CC(=O)Nc1cccc([C]=O)c1 | 78.5
tert-butyl: CC(=O)CC(=O)c1cccc(C(C)(C)C)c1 | [CH2]C(C)=O + CC(C)(C)c1cccc([C]=O)c1 | 78.5
formyl: CC(=O)CC(=O)c1cccc(C=O)c1 | [CH2]C(C)=O + O=[C]c1cccc(C=O)c1 | 78.5
nitro: CC(=O)CC(=O)c1cccc([N+](=O)[O-])c1 | [CH2]C(C)=O + O=[C]c1cccc([N+](=O)[O-])c1 | 78.7
acetyl: CC(=O)CC(=O)c1cccc(C(C)=O)c1 | [CH2]C(C)=O + CC(=O)c1cccc([C]=O)c1 | 78.8
methylsulfonyl: CC(=O)CC(=O)c1cccc(S(C)(=O)=O)c1 | [CH2]C(C)=O + CS(=O)(=O)c1cccc([C]=O)c1 | 79.5

amino: COC(=O)C(N)c1ccccc1 | COC(=O)[C](N)c1ccccc1 + [H] | 74.5
hydroxy: COC(=O)C(O)c1ccccc1 | COC(=O)[C](O)c1ccccc1 + [H] | 76.4
2-thienyl: COC(=O)C(c1ccccc1)c1cccs1 | COC(=O)[C](c1ccccc1)c1cccs1 + [H] | 76.5
4-fluorophenyl: COC(=O)C(c1ccccc1)c1ccc(F)cc1 | COC(=O)[C](c1ccccc1)c1ccc(F)cc1 + [H] | 81.8
phenyl: COC(=O)C(c1ccccc1)c1ccccc1 | COC(=O)[C](c1ccccc1)c1ccccc1 + [H] | 81.9
acetamido: COC(=O)C(NC(C)=O)c1ccccc1 | COC(=O)[C](NC(C)=O)c1ccccc1 + [H] | 83.8
H: COC(=O)Cc1ccccc1 | COC(=O)[CH]c1ccccc1 + [H] | 84.2
trifluoromethoxy: COC(=O)C(OC(F)(F)F)c1ccccc1 | COC(=O)[C](OC(F)(F)F)c1ccccc1 + [H] | 85.4
methyl: COC(=O)C(C)c1ccccc1 | COC(=O)[C](C)c1ccccc1 + [H] | 85.5
cyanomethyl: COC(=O)C(CC#N)c1ccccc1 | COC(=O)[C](CC#N)c1ccccc1 + [H] | 87.3

Proton affinity:

substituent: molecule | product | proton affinity (kcal/mol)
nitro: CSCC(=O)OC[N+](=O)[O-] | CSCC(=O)[OH+]C[N+](=O)[O-] | 174.5
trifluoromethyl: CSCC(=O)OCC(F)(F)F | CSCC(=O)[OH+]CC(F)(F)F | 175.6
chloro: CSCC(=O)OCCl | CSCC(=O)[OH+]CCl | 180.0
bromo: CSCC(=O)OCBr | CSCC(=O)[OH+]CBr | 180.1
H: COC(=O)CSC | C[OH+]C(=O)CSC | 183.9
mercapto: CSCC(=O)OCS | CSCC(=O)[OH+]CS | 184.6
silyl: CSCC(=O)OC[SiH3] | CSCC(=O)[OH+]C[SiH3] | 186.0
tert-butyl: CSCC(=O)OCC(C)(C)C | CSCC(=O)[OH+]CC(C)(C)C | 189.6
cyclopropyl: CSCC(=O)OCC1CC1 | CSCC(=O)[OH+]CC1CC1 | 189.8
acetyl: CSCC(=O)OCC(C)=O | CSCC(=O)[OH+]CC(C)=O | 190.5
phenyl: CSCC(=O)OCc1ccccc1 | CSCC(=O)[OH+]Cc1ccccc1 | 192.6
benzyl: CSCC(=O)OCCc1ccccc1 | CSCC(=O)[OH+]CCc1ccccc1 | 192.8